Reaction energies (calculated, isolated molecules, 298.15 K, from a machine-learned potential, ±0.6 kcal/mol)

reaction	type	reaction enthalpy (kcal/mol)
CC(=O)C(F)Cl + chlorine, ClCl ⇌ CC(=O)C(F)(Cl)Cl + hydrogen chloride, Cl	chlorination of a saturated carbon	-25.1
CC(=O)C(F)Cl + water, O ⇌ CC(O)(O)C(F)Cl	hydration of the carbonyl group	-8.5
N#CC1CCC(Cl)N1 + water, O ⇌ N#CC1CCC(O)N1 + hydrogen chloride, Cl	exchange of chlorine for hydroxyl	3.0
N#CC1CCC(Cl)N1 + chlorine, ClCl ⇌ N#CC1CC(Cl)C(Cl)N1 + hydrogen chloride, Cl	chlorination of a saturated carbon	-27.6
OB(O)CCC(S)Br + ammonia, N ⇌ NC(S)CCB(O)O + hydrogen bromide, Br	exchange of bromine for amino	0.8
OB(O)CCC(S)Br + chlorine, ClCl ⇌ OB(O)C(Cl)CC(S)Br + hydrogen chloride, Cl	chlorination of a saturated carbon	-30.9
Clc1cnoc1 + nitric acid, O[N+](=O)[O-] ⇌ O=[N+]([O-])c1nocc1Cl + water, O	nitration of the aromatic ring with nitric acid	-17.5
Clc1cnoc1 + chlorine, ClCl ⇌ Clc1conc1Cl + hydrogen chloride, Cl	chlorination of the aromatic ring	-25.4
C=CCC1C=CCCC1 + hydrogen chloride, Cl ⇌ C=CCC1CCCCC1Cl	addition of hydrogen chloride to the C=C bond	-16.9
C=CCC1C=CCCC1 + hydrogen, [H][H] ⇌ CCCC1C=CCCC1	hydrogenation of the C=C bond	-29.6
CP(C)C1OC1F + chlorine, ClCl ⇌ CP(C)C1OC1(F)Cl + hydrogen chloride, Cl	chlorination of a saturated carbon	-27.7
CP(C)C1OC1F + chlorine, ClCl ⇌ CP(C)C1(Cl)OC1F + hydrogen chloride, Cl	chlorination of a saturated carbon	-29.6
NCn1cnnc1Cl + chlorine, ClCl ⇌ NCn1c(Cl)nnc1Cl + hydrogen chloride, Cl	chlorination of the aromatic ring	-26.7
NCn1cnnc1Cl + chlorine, ClCl ⇌ NC(Cl)n1cnnc1Cl + hydrogen chloride, Cl	chlorination of a saturated carbon	-27.6
CS(=O)C(N)C(=O)O + chlorine, ClCl ⇌ NC(C(=O)O)S(=O)CCl + hydrogen chloride, Cl	chlorination of a saturated carbon	-20.6
CS(=O)C(N)C(=O)O + methane, C ⇌ acetic acid, CC(=O)O + CS(=O)CN	exchange of groups with methane	5.5
CC(=O)CCC(=O)O + methane, C ⇌ acetaldehyde, CC=O + CCCC(=O)O	exchange of groups with methane	10.9
CC(=O)CCC(=O)O + chlorine, ClCl ⇌ O=C(O)CCC(=O)CCl + hydrogen chloride, Cl	chlorination of a saturated carbon	-25.2
NCOc1ccnnc1 + chlorine, ClCl ⇌ NCOc1cnncc1Cl + hydrogen chloride, Cl	chlorination of the aromatic ring	-26.6
NCOc1ccnnc1 + nitric acid, O[N+](=O)[O-] ⇌ NCOc1cnnc([N+](=O)[O-])c1 + water, O	nitration of the aromatic ring with nitric acid	-26.2
C=CN1CCN=N1 + hydrogen bromide, Br ⇌ CC(Br)N1CCN=N1	addition of hydrogen bromide to the C=C bond	-18.0
C=CN1CCN=N1 + hydrogen bromide, Br ⇌ BrCCN1CCN=N1	addition of hydrogen bromide to the C=C bond	-11.7